# Computed electron affinities of radicals (isolated molecules, 298.15 K, ±0.03 eV)

| radical | anion | electron affinity (eV) |
| --- | --- | --- |
| N#C[C]1CC(c2ccccc2)CCC1=O | N#C[C-]1CC(c2ccccc2)CCC1=O | 2.702 |
| N#CC1CC(c2ccccc2)C[CH]C1=O | N#CC1CC(c2ccccc2)C[CH-]C1=O | 2.311 |